## Enthalpies of homolysis, calculated (gas phase, 298.15 K, some bonds left out, ±0.5 kcal/mol)

### CS(=O)(=O)CC(=O)C=CCC(N)=O

bond	radicals formed	enthalpy of homolysis (kcal/mol)
N-H	CS(=O)(=O)CC(=O)C=CCC([NH])=O + [H]	115.6
C-H	CS(=O)(=O)CC(=O)[C]=CCC(N)=O + [H]	107.3
C-H	CS(=O)(=O)CC(=O)C=[C]CC(N)=O + [H]	106.7
C-H	[CH2]S(=O)(=O)CC(=O)C=CCC(N)=O + [H]	104.8
C-C	CS(=O)(=O)C[C]=O + [CH]=CCC(N)=O	103.1
C-N	CS(=O)(=O)CC(=O)C=CC[C]=O + [NH2]	102.2
C-C	[CH]=CC(=O)CS(C)(=O)=O + [CH2]C(N)=O	101.4
C-H	CS(=O)(=O)[CH]C(=O)C=CCC(N)=O + [H]	100.9
C-C	[CH2]S(C)(=O)=O + NC(=O)CC=C[C]=O	88.7
C-H	CS(=O)(=O)CC(=O)C=C[CH]C(N)=O + [H]	84.4
C-S	[CH3] + NC(=O)CC=CC(=O)C[S](=O)=O	75.3
C-C	[CH2]C=CC(=O)CS(C)(=O)=O + N[C]=O	72.1
C-S	C[S](=O)=O + [CH2]C(=O)C=CCC(N)=O	66.0

### C=C(COC=CCCl)[N+](=O)[O-]

bond	radicals formed	enthalpy of homolysis (kcal/mol)
C-H	[CH]=C(COC=CCCl)[N+](=O)[O-] + [H]	114.9
C-H	C=C(COC=[C]CCl)[N+](=O)[O-] + [H]	111.9
C-H	C=C(CO[C]=CCCl)[N+](=O)[O-] + [H]	110.3
C-C	C=[C][N+](=O)[O-] + [CH2]OC=CCCl	105.5
C-O	C=C(C[O])[N+](=O)[O-] + [CH]=CCCl	101.2
C-C	[CH]=COCC(=C)[N+](=O)[O-] + [CH2]Cl	100.3
C-H	C=C(COC=C[CH]Cl)[N+](=O)[O-] + [H]	84.6
C-H	C=C([CH]OC=CCCl)[N+](=O)[O-] + [H]	84.4
C-N	C=[C]COC=CCCl + O=[N+][O-]	69.9
C-Cl	[CH2]C=COCC(=C)[N+](=O)[O-] + [Cl]	68.9
C-O	[CH2]C(=C)[N+](=O)[O-] + [O]C=CCCl	49.7

### C#CCC(=O)c1cccc(Cc2ccccc2)c1

bond	radicals formed	enthalpy of homolysis (kcal/mol)
C-C	[C]#C + [CH2]C(=O)c1cccc(Cc2ccccc2)c1	118.4
C-H	C#CCC(=O)c1[c]ccc(Cc2ccccc2)c1 + [H]	113.2
C-H	C#CCC(=O)c1cccc(Cc2[c]cccc2)c1 + [H]	112.9
C-H	C#CCC(=O)c1cccc(Cc2cc[c]cc2)c1 + [H]	112.9
C-H	C#CCC(=O)c1cc[c]c(Cc2ccccc2)c1 + [H]	112.7
C-H	C#CCC(=O)c1c[c]cc(Cc2ccccc2)c1 + [H]	112.6
C-H	C#CCC(=O)c1cccc(Cc2c[c]ccc2)c1 + [H]	112.5
C-H	C#CCC(=O)c1[c]c(Cc2ccccc2)ccc1 + [H]	111.5
C-C	C#CC[C]=O + [c]1cccc(Cc2ccccc2)c1	99.7
C-C	C#CCC(=O)c1c[c]ccc1 + [CH2]c1ccccc1	91.8
C-C	C#CCC(=O)c1cccc([CH2])c1 + [c]1ccccc1	91.6
C-H	C#C[CH]C(=O)c1cccc(Cc2ccccc2)c1 + [H]	84.3
C-H	C#CCC(=O)c1cccc([CH]c2ccccc2)c1 + [H]	83.0
C-C	C#C[CH2] + O=[C]c1cccc(Cc2ccccc2)c1	72.2

### CC(O)(O)C1CO1

bond	radicals formed	enthalpy of homolysis (kcal/mol)
O-H	CC([O])(O)C1CO1 + [H]	108.2
C-H	CC(O)(O)[C]1CO1 + [H]	105.6
C-H	CC(O)(O)C1[CH]O1 + [H]	104.9
C-H	[CH2]C(O)(O)C1CO1 + [H]	103.4
C-O	C[C](O)C1CO1 + [OH]	97.4
C-C	C[C](O)O + [CH]1CO1	95.7
C-C	[CH3] + O[C](O)C1CO1	89.0